Geometry and vibrations, computed (isolated molecules, Å, at the energy minimum)

C=C(C)[C@@H]1CC[C@@H](C(=O)OC)C1, C10H16O2

Harmonic vibrations (cm^-1): 25, 36, 57, 111, 150, 162, 172, 192, 224, 259, 299, 361, 363, 407, 478, 519, 554, 655, 669, 722, 761, 838, 844, 882, 910, 925, 934, 967, 982, 1010, 1021, 1029, 1059, 1070, 1121, 1127, 1167, 1186, 1200, 1212, 1234, 1251, 1278, 1288, 1306, 1326, 1334, 1345, 1396, 1408, 1422, 1451, 1479, 1484, 1491, 1496, 1497, 1502, 1509, 1513, 1700, 1789, 2998, 3031, 3039, 3048, 3052, 3064, 3091, 3092, 3104, 3120, 3125, 3129, 3146, 3148, 3178, 3236
Zero-point energy: 644.5 kJ/mol
Entropy at 298.15 K (vibrations below 60 cm^-1 counted as 60): 469.3 J/(mol K)
Rotational constants (GHz): 2.208, 0.474, 0.418

28
C=C(C)[C@@H]1CC[C@@H](C(=O)OC)C1 C10H16O2
C 0.96 1.50 0.07
O 0.21 1.52 3.00
C -0.26 0.65 2.08
H 1.83 0.48 -1.62
H 0.31 -1.95 -4.14
C 0.86 0.86 -1.31
C -0.10 -0.31 -1.10
H -1.27 -3.09 -2.81
H -2.15 -2.08 -1.66
H 1.74 0.15 1.62
H -0.25 2.65 4.60
C -1.16 -2.45 -1.94
H 1.10 -0.38 -3.57
C 0.43 -0.90 0.22
H -1.15 1.11 4.51
H 1.32 -1.50 0.01
C -0.77 1.96 3.95
H -0.81 -3.06 -1.11
C -0.23 -1.31 -2.21
H 0.15 2.21 0.21
C 0.43 -1.21 -3.37
C 0.81 0.31 1.07
H 0.52 1.56 -2.07
H -1.60 2.45 3.44
H -0.30 -1.54 0.72
O -1.40 0.25 2.07
H -1.09 0.10 -0.89
H 1.89 2.04 0.23

CC(=O)O/N=C/S(C)(=O)=O, C4H7NO4S

Harmonic vibrations (cm^-1): 28, 54, 78, 92, 105, 194, 199, 224, 264, 320, 364, 439, 452, 491, 540, 589, 656, 728, 842, 914, 942, 970, 979, 994, 1023, 1070, 1179, 1214, 1292, 1360, 1385, 1408, 1452, 1456, 1480, 1486, 1659, 1863, 3069, 3069, 3145, 3151, 3175, 3187, 3195
Zero-point energy: 315.7 kJ/mol
Entropy at 298.15 K (vibrations below 60 cm^-1 counted as 60): 447.3 J/(mol K)
Rotational constants (GHz): 3.140, 0.504, 0.477

17
CC(=O)O/N=C/S(C)(=O)=O C4H7NO4S
S 2.07 1.64 0.28
H -1.57 -3.57 -0.05
O 2.62 2.18 -0.92
O -0.36 -1.28 -0.41
H -1.74 -3.01 -1.71
H -3.15 -2.98 -0.63
H 0.24 2.18 1.66
N 0.05 -0.01 -0.01
O 2.91 1.35 1.40
H 1.18 3.59 1.09
C -2.08 -2.85 -0.69
C 0.72 2.64 0.81
C -1.73 -1.46 -0.26
C 1.30 0.10 -0.16
H 0.03 2.78 -0.02
H 1.97 -0.67 -0.54
O -2.47 -0.62 0.16

C[Si](C)(c1ncnc(CO)c1C(F)F)[C@@H](NO)C(N)=O, C10H16F2N4O3Si

Harmonic vibrations (cm^-1): 23, 31, 47, 51, 60, 81, 103, 114, 133, 134, 146, 160, 164, 186, 200, 202, 208, 231, 233, 247, 282, 300, 323, 331, 375, 377, 394, 398, 438, 475, 481, 554, 564, 567, 584, 613, 646, 685, 700, 706, 750, 763, 774, 805, 808, 820, 865, 871, 920, 929, 971, 982, 1030, 1043, 1074, 1106, 1108, 1119, 1147, 1164, 1189, 1196, 1260, 1275, 1275, 1289, 1296, 1301, 1331, 1367, 1376, 1390, 1393, 1431, 1454, 1460, 1467, 1469, 1477, 1486, 1504, 1508, 1578, 1594, 1609, 1730, 3028, 3031, 3036, 3057, 3093, 3107, 3116, 3140, 3142, 3168, 3188, 3440, 3583, 3726, 3731, 3832
Zero-point energy: 722.1 kJ/mol
Entropy at 298.15 K (vibrations below 60 cm^-1 counted as 60): 653.1 J/(mol K)
Rotational constants (GHz): 0.473, 0.224, 0.206

36
C[Si](C)(c1ncnc(CO)c1C(F)F)[C@@H](NO)C(N)=O C10H16F2N4O3Si
N 2.89 1.38 -1.11
O -4.25 2.91 -0.75
H 2.99 2.38 -1.03
H -0.19 0.92 2.27
C -2.28 1.59 -0.34
O 2.01 1.22 0.97
H -1.59 0.29 -3.22
C 2.25 -0.80 -0.25
C -1.55 0.43 -2.15
C -1.18 1.18 1.92
H 0.84 -3.78 0.24
C -3.23 2.65 0.18
H 3.10 -1.24 0.28
H -0.17 -1.51 2.93
H 1.31 -0.54 2.84
N -2.37 1.35 -1.64
N -0.69 -0.32 -1.48
N 2.40 -1.18 -1.67
F -1.38 2.49 2.19
H -0.85 -3.30 0.39
C -0.61 -0.11 -0.14
H 0.02 -3.03 -1.12
H 3.18 0.88 -1.93
C 0.11 -3.02 -0.04
O 2.75 -2.57 -1.72
Si 0.64 -1.36 0.59
C 0.80 -1.41 2.44
H 1.47 -1.15 -2.09
H -3.68 2.32 1.11
H 1.38 -2.30 2.70
C 2.38 0.70 -0.07
C -1.36 0.89 0.46
H 3.56 -2.57 -2.22
H -2.65 3.55 0.39
F -2.10 0.48 2.66
H -3.94 2.58 -1.60

OCN1C=CC=CC1, C6H9NO

Harmonic vibrations (cm^-1): 83, 122, 183, 308, 329, 388, 428, 547, 599, 610, 711, 746, 798, 923, 951, 960, 971, 988, 1020, 1047, 1058, 1150, 1192, 1218, 1226, 1297, 1351, 1368, 1395, 1430, 1438, 1476, 1510, 1522, 1621, 1686, 2942, 3047, 3071, 3120, 3179, 3184, 3204, 3232, 3828
Zero-point energy: 379.6 kJ/mol
Entropy at 298.15 K (vibrations below 60 cm^-1 counted as 60): 355.9 J/(mol K)
Rotational constants (GHz): 4.532, 1.546, 1.268

17
OCN1C=CC=CC1 C6H9NO
H 1.21 3.06 0.29
C -1.09 0.49 0.02
H -0.32 -2.28 -1.56
C 1.20 -0.29 -0.03
H 2.71 1.13 -0.42
H 1.84 -1.16 -0.11
C -0.57 -1.88 0.33
H -1.98 0.30 0.61
H 0.23 -2.53 0.67
C 1.68 0.97 -0.18
H -1.20 2.65 0.57
C 0.79 2.07 0.14
H -1.43 -1.98 0.99
H -1.38 0.41 -1.04
O -1.05 -2.30 -0.94
N -0.10 -0.53 0.36
C -0.52 1.86 0.30

C(=C/[C@@H]1CCc2cnncc2C1)/c1ccnnc1, C14H14N4

Harmonic vibrations (cm^-1): 26, 28, 58, 87, 119, 147, 172, 220, 256, 265, 335, 359, 380, 382, 424, 445, 471, 499, 524, 570, 608, 642, 676, 693, 756, 758, 774, 785, 824, 850, 869, 884, 904, 933, 951, 956, 962, 995, 1002, 1008, 1017, 1022, 1069, 1077, 1096, 1113, 1124, 1165, 1176, 1191, 1204, 1215, 1241, 1253, 1264, 1283, 1295, 1316, 1318, 1323, 1343, 1375, 1382, 1394, 1405, 1450, 1477, 1482, 1483, 1486, 1501, 1585, 1618, 1619, 1630, 1695, 3019, 3024, 3032, 3047, 3071, 3082, 3092, 3132, 3162, 3166, 3169, 3177, 3190, 3208
Zero-point energy: 681.0 kJ/mol
Entropy at 298.15 K (vibrations below 60 cm^-1 counted as 60): 502.8 J/(mol K)
Rotational constants (GHz): 0.905, 0.202, 0.187

32
C(=C/[C@@H]1CCc2cnncc2C1)/c1ccnnc1 C14H14N4
N 2.74 -1.45 -3.72
N -2.83 -2.32 3.30
C -0.18 0.64 -1.41
H 3.59 0.64 -0.41
H 0.11 -0.20 0.55
C 2.16 -0.27 -1.69
C 2.58 0.24 -0.34
H -0.37 -0.55 -3.88
H -0.63 2.78 0.50
H -2.38 0.77 4.19
C -2.56 -2.22 2.00
H 1.84 1.50 1.24
C -2.41 -0.07 3.51
C -0.77 1.73 0.75
C -1.72 1.44 1.66
C 1.61 1.28 0.20
N 1.50 -1.29 -4.19
C 0.17 0.78 0.07
H -2.65 -3.14 1.44
H -0.30 1.64 -1.84
H -2.01 -1.01 0.31
H 4.07 -1.13 -2.22
H -2.26 2.27 2.11
C -2.09 0.11 2.15
C 3.04 -0.96 -2.53
C 0.61 -0.64 -3.44
C 0.88 -0.10 -2.18
C -2.19 -1.03 1.37
H -1.15 0.14 -1.53
H 2.63 -0.61 0.35
H 1.71 2.21 -0.36
N -2.75 -1.22 4.06

C(=C\[C@@H]1CCc2cnncc2C1)/c1ccnnc1, C14H14N4

Harmonic vibrations (cm^-1): 17, 35, 37, 81, 97, 136, 177, 219, 236, 254, 290, 330, 377, 388, 423, 436, 464, 498, 522, 532, 600, 629, 661, 680, 757, 761, 784, 829, 835, 864, 874, 893, 901, 934, 945, 952, 962, 989, 997, 1008, 1016, 1024, 1068, 1084, 1112, 1117, 1138, 1164, 1185, 1192, 1209, 1216, 1247, 1254, 1262, 1283, 1306, 1318, 1318, 1334, 1340, 1358, 1374, 1395, 1402, 1417, 1478, 1483, 1484, 1485, 1501, 1589, 1619, 1620, 1628, 1708, 3015, 3022, 3029, 3033, 3079, 3081, 3092, 3135, 3143, 3166, 3168, 3183, 3187, 3200
Zero-point energy: 679.9 kJ/mol
Entropy at 298.15 K (vibrations below 60 cm^-1 counted as 60): 509.0 J/(mol K)
Rotational constants (GHz): 1.595, 0.139, 0.135

32
C(=C\[C@@H]1CCc2cnncc2C1)/c1ccnnc1 C14H14N4
H -0.10 1.40 -1.92
C -1.63 0.01 -0.21
H -2.54 -1.23 -4.63
N -4.17 -1.26 -3.41
N 3.80 1.64 4.49
H 0.57 1.54 0.67
C -2.87 -1.06 -3.62
H -1.82 1.07 -0.03
C 0.21 0.35 -1.87
C -0.50 -0.45 -2.95
H 0.08 -1.27 -0.47
H -1.93 -0.52 0.69
H 2.81 -1.42 3.47
C -0.13 -0.20 -0.48
N -4.66 -1.07 -2.19
H 1.58 -1.26 1.34
H -0.03 -1.44 -3.04
C 2.54 1.81 2.58
H 4.12 -0.23 5.24
C -3.85 -0.68 -1.22
C 1.50 -0.18 1.42
H 1.29 0.32 -2.03
C 2.91 -0.34 3.46
C 0.68 0.47 0.59
H -0.40 0.03 -3.92
C -1.96 -0.65 -2.63
H -4.32 -0.55 -0.25
C 2.31 0.43 2.48
C 3.64 0.32 4.44
H 2.14 2.50 1.84
N 3.24 2.39 3.54
C -2.48 -0.45 -1.37